## Geometry (computed, isolated molecules, Å, at the energy minimum)

### NN[C@]1(C(F)(F)F)NCO[C@@H]1C(F)F, C5H8F5N3O

Rotational constants (GHz): 0.984, 0.556, 0.525

22
NN[C@]1(C(F)(F)F)NCO[C@@H]1C(F)F C5H8F5N3O
N 1.8073 -1.0008 -1.5133
N 0.9911 0.0681 -1.0433
C 0.3504 -0.1510 0.2392
C 1.3709 0.0853 1.3543
F 1.7728 1.3546 1.3606
F 0.8311 -0.1715 2.5559
F 2.4518 -0.6851 1.2427
N -0.2426 -1.4823 0.3650
C -1.5997 -1.2692 -0.0859
O -2.0063 -0.0074 0.4418
C -0.8631 0.8179 0.4502
C -0.9903 1.9397 -0.5663
F -1.9586 2.7909 -0.1592
F -1.3802 1.4484 -1.7757
H 1.4575 -1.8751 -1.1317
H 2.7394 -0.8570 -1.1538
H 0.2916 0.2269 -1.7519
H -0.2640 -1.7604 1.3390
H -2.2748 -2.0322 0.2860
H -1.6257 -1.2386 -1.1764
H -0.7937 1.3025 1.4246
H -0.0649 2.4966 -0.7016

### NN[C@]1(C(N)=O)CCNc2ccccc2[C@@H]1CS[C@@H]1CCCCS1, C17H26N4OS2

Rotational constants (GHz): 0.390, 0.145, 0.134

50
NN[C@]1(C(N)=O)CCNc2ccccc2[C@@H]1CS[C@@H]1CCCCS1 C17H26N4OS2
N -4.2024 -0.8390 2.8953
N -2.8102 -0.6707 2.6422
C -2.4521 -0.0785 1.3367
C -3.0452 1.3429 1.3521
N -2.8031 2.0233 2.4996
O -3.6621 1.8210 0.4190
C -2.9928 -0.8937 0.1581
C -2.6364 -0.4350 -1.2504
N -1.1958 -0.4581 -1.5410
C -0.4569 0.6600 -1.1022
C 0.2339 1.4456 -2.0270
C 1.0068 2.5237 -1.6167
C 1.0745 2.8510 -0.2678
C 0.3904 2.0690 0.6548
C -0.3575 0.9580 0.2659
C -0.9040 0.0407 1.3331
C -0.1982 -1.3256 1.2821
S 1.5450 -1.2717 1.7770
C 2.4003 -0.7834 0.2513
C 2.2631 -1.7872 -0.8826
C 2.9961 -1.3236 -2.1407
C 4.4933 -1.1350 -1.9246
C 4.7849 -0.1050 -0.8450
S 4.1294 -0.5871 0.7710
H -4.7071 -1.1011 2.0550
H -4.5674 0.0537 3.1998
H -2.3952 -1.5871 2.7292
H -3.1892 2.9445 2.5942
H -2.4571 1.5274 3.3015
H -4.0838 -0.8956 0.2039
H -2.6562 -1.9252 0.2903
H -3.0590 0.5537 -1.4267
H -3.1009 -1.1353 -1.9450
H -1.0620 -0.5741 -2.5351
H 0.1558 1.2057 -3.0808
H 1.5369 3.1145 -2.3507
H 1.6625 3.6941 0.0646
H 0.4697 2.2927 1.7104
H -0.6445 0.4859 2.2948
H -0.2891 -1.7780 0.2982
H -0.6314 -2.0187 2.0040
H 2.0432 0.1977 -0.0610
H 1.2040 -1.9135 -1.1191
H 2.6504 -2.7506 -0.5444
H 2.8285 -2.0474 -2.9399
H 2.5604 -0.3759 -2.4733
H 4.9494 -2.0863 -1.6426
H 4.9596 -0.8103 -2.8579
H 5.8564 0.0212 -0.6937
H 4.3651 0.8664 -1.1158

### NN[C@]1(C(N)=O)SC[C@H](C=O)C[C@]1(F)S(=O)(=O)NC(F)F, C8H13F3N4O4S2

Rotational constants (GHz): 0.337, 0.254, 0.212

34
NN[C@]1(C(N)=O)SC[C@H](C=O)C[C@]1(F)S(=O)(=O)NC(F)F C8H13F3N4O4S2
N -0.4596 0.2495 2.1715
N 0.2001 -0.7824 1.4448
C 1.1090 -0.3169 0.4221
C 2.2248 -1.4128 0.3574
N 3.0736 -1.3741 -0.6802
O 2.3405 -2.1912 1.2853
S 2.0789 1.2058 0.8072
C 0.8546 2.5198 0.5761
C 0.1050 2.3924 -0.7462
C -0.8404 3.5632 -0.8741
O -2.0335 3.4644 -1.0151
C -0.6476 1.0751 -0.8549
C 0.3093 -0.0991 -0.8785
F 1.1821 0.0973 -1.9442
S -0.5951 -1.6196 -1.3978
O -1.0197 -1.3634 -2.7317
O 0.2067 -2.7436 -1.0499
N -1.9622 -1.6494 -0.5055
C -2.1279 -2.4994 0.6104
F -2.6687 -1.8030 1.6454
F -3.0252 -3.4700 0.3246
H -1.3335 -0.1425 2.4955
H 0.0948 0.5078 2.9809
H 0.7410 -1.4009 2.0429
H 2.9035 -0.7862 -1.4727
H 3.7548 -2.1091 -0.7358
H 1.4441 3.4375 0.5978
H 0.1549 2.5205 1.4072
H 0.8294 2.4809 -1.5619
H -0.3596 4.5573 -0.8179
H -1.2259 1.0578 -1.7785
H -1.3304 0.9690 -0.0156
H -2.7938 -1.4001 -1.0209
H -1.1840 -2.9345 0.9124

### NN[C@]1(C(N)=O)SC[C@H](C=O)C[C@@]1(F)S(=O)(=O)NC(F)F, C8H13F3N4O4S2

Rotational constants (GHz): 0.408, 0.231, 0.185

34
NN[C@]1(C(N)=O)SC[C@H](C=O)C[C@@]1(F)S(=O)(=O)NC(F)F C8H13F3N4O4S2
N -1.6014 -3.0524 0.0471
N -0.6345 -2.1009 -0.3692
C -0.6269 -0.8294 0.3572
C -0.4459 -1.0699 1.8833
N -0.8387 -0.0765 2.7241
O 0.0294 -2.1138 2.2760
S -2.2264 0.0121 0.1257
C -2.1664 0.3091 -1.6516
C -0.9202 1.0750 -2.0467
C -0.9360 1.4340 -3.5151
O -1.8641 1.2151 -4.2521
C 0.3413 0.2634 -1.7535
C 0.5498 -0.0339 -0.2763
F 1.6832 -0.8331 -0.1826
S 1.0925 1.5090 0.5742
O -0.0576 2.2327 0.9963
O 2.0667 2.0816 -0.2921
N 1.8787 1.0296 1.9071
C 3.2293 0.5935 1.9028
F 3.9267 1.2896 2.8257
F 3.3016 -0.7000 2.2766
H -2.5078 -2.7169 -0.2476
H -1.6033 -3.1452 1.0587
H 0.2679 -2.5420 -0.2449
H -0.9104 -0.3099 3.7000
H -1.3202 0.7354 2.3731
H -3.0668 0.8770 -1.8780
H -2.2182 -0.6395 -2.1831
H -0.8761 2.0230 -1.4985
H -0.0195 1.9275 -3.8863
H 0.2726 -0.7058 -2.2476
H 1.2313 0.7798 -2.1100
H 1.2926 0.7497 2.6824
H 3.6770 0.7321 0.9247

### NN[C@]1(C(N)=O)SC[C@@H](C=O)C[C@@]1(F)S(=O)(=O)NC(F)F, C8H13F3N4O4S2

Rotational constants (GHz): 0.380, 0.229, 0.196

34
NN[C@]1(C(N)=O)SC[C@@H](C=O)C[C@@]1(F)S(=O)(=O)NC(F)F C8H13F3N4O4S2
N 2.7072 -1.1493 1.4683
N 1.9082 -0.3673 0.5780
C 0.4601 -0.4179 0.7684
C 0.0311 0.3447 2.0449
N 1.0319 0.9826 2.7100
O -1.1114 0.2956 2.4493
S -0.0579 -2.1821 0.9495
C -1.8514 -2.0553 0.7956
C -2.2536 -1.3095 -0.4705
C -3.7603 -1.3306 -0.5935
O -4.4481 -0.3518 -0.7330
C -1.7306 0.1195 -0.5095
C -0.2139 0.1667 -0.4979
F 0.2656 -0.5383 -1.5921
S 0.2929 1.9002 -0.8574
O 0.2434 2.6036 0.3777
O -0.4436 2.3088 -2.0036
N 1.8563 1.8521 -1.3149
C 2.2521 1.5199 -2.6337
F 3.2368 2.3519 -3.0260
F 2.7898 0.2726 -2.6672
H 2.6391 -0.7288 2.3857
H 2.3342 -2.0911 1.5491
H 2.1210 -0.7052 -0.3536
H 0.7046 1.6047 3.4313
H 1.7945 1.3225 2.1485
H -2.1918 -3.0912 0.7622
H -2.2505 -1.5714 1.6834
H -1.8649 -1.8683 -1.3286
H -4.2138 -2.3380 -0.5427
H -2.1125 0.6850 0.3390
H -2.0721 0.6086 -1.4193
H 2.4926 1.5746 -0.5774
H 1.4148 1.5826 -3.3201

### NN[C@]1(/C=C/[C@H]2CC[C@@H]3CCCC[C@H]32)CCCCO1, C16H28N2O

Rotational constants (GHz): 0.613, 0.213, 0.192

47
NN[C@]1(/C=C/[C@H]2CC[C@@H]3CCCC[C@H]32)CCCCO1 C16H28N2O
N -3.6921 1.6778 -0.2152
N -3.0446 1.5801 1.0462
C -1.9148 0.6307 1.1072
C -0.8417 1.0193 0.1289
C -0.6074 0.4393 -1.0492
C 0.4565 0.8265 -2.0376
C 1.1349 2.1860 -1.7756
C 2.4096 1.8934 -0.9398
C 2.4295 0.3744 -0.7547
C 3.7790 -0.3108 -0.6374
C 3.5811 -1.8260 -0.5681
C 2.7653 -2.3511 -1.7499
C 1.4181 -1.6365 -1.8766
C 1.6566 -0.1399 -1.9653
C -2.4239 -0.7967 0.9357
C -3.3230 -1.2100 2.0942
C -2.5913 -0.9812 3.4101
C -2.1378 0.4618 3.4898
O -1.3124 0.8121 2.3776
H -4.4108 0.9690 -0.2509
H -3.0340 1.4999 -0.9715
H -2.6712 2.4976 1.2586
H -0.2710 1.8870 0.4449
H -1.1870 -0.4375 -1.3212
H 0.0109 0.8000 -3.0350
H 1.4110 2.6293 -2.7317
H 0.4635 2.8894 -1.2864
H 3.3003 2.2119 -1.4847
H 2.4102 2.4210 0.0137
H 1.8411 0.1221 0.1350
H 4.3874 -0.0581 -1.5125
H 4.3221 0.0413 0.2421
H 3.0580 -2.0700 0.3614
H 4.5461 -2.3335 -0.5291
H 3.3345 -2.1974 -2.6718
H 2.6139 -3.4269 -1.6489
H 0.8736 -2.0037 -2.7501
H 0.8072 -1.8570 -0.9961
H 2.2724 0.0553 -2.8542
H -1.5515 -1.4513 0.8911
H -2.9488 -0.8909 -0.0155
H -3.6102 -2.2560 1.9849
H -4.2372 -0.6134 2.0809
H -1.7187 -1.6361 3.4683
H -3.2342 -1.2056 4.2628
H -3.0042 1.1247 3.5321
H -1.5147 0.6398 4.3634